# Conformers, calculated (isolated molecules, atoms numbered as in the SMILES, hydrogens last, ±0.1 kcal/mol)

## CC(=O)Cc1ccc(CC(=O)O)s1

| conformer | shape | relative energy (kcal/mol) |
| --- | --- | --- |
| 1 | C1-C2-C4-C5 -46°; C2-C4-C5-C6 110°; C7-C8-C9-C10 -102°; C8-C9-C10-O11 0°; C9-C10-O12-H23 180° | 0.00 |
| 2 | C1-C2-C4-C5 58°; C2-C4-C5-C6 73°; C7-C8-C9-C10 -103°; C8-C9-C10-O11 -1°; C9-C10-O12-H23 -180° | 0.13 |
| 3 | C1-C2-C4-C5 48°; C2-C4-C5-C6 -108°; C7-C8-C9-C10 -101°; C8-C9-C10-O11 2°; C9-C10-O12-H23 -180° | 0.36 |
| 4 | C1-C2-C4-C5 50°; C2-C4-C5-C6 -107°; C7-C8-C9-C10 -80°; C8-C9-C10-O11 100°; C9-C10-O12-H23 177° | 0.49 |
| 5 | C1-C2-C4-C5 -47°; C2-C4-C5-C6 110°; C7-C8-C9-C10 -100°; C8-C9-C10-O11 -98°; C9-C10-O12-H23 -177° | 0.51 |

## C1C[C@@H](C2CC2)O[C@@H](C2CC2)C1

| conformer | shape | relative energy (kcal/mol) |
| --- | --- | --- |
| 1 | C2-C3-C4-C5 -86°; O7-C8-C9-C10 -34°; C4 on C3 equatorial; C9 on C8 equatorial | 0.00 |
| 2 | C2-C3-C4-C5 -85°; O7-C8-C9-C10 -153°; C4 on C3 equatorial; C9 on C8 equatorial | 0.03 |
| 3 | C2-C3-C4-C5 156°; O7-C8-C9-C10 38°; C4 on C3 equatorial; C9 on C8 equatorial | 0.11 |
| 4 | C2-C3-C4-C5 40°; O7-C8-C9-C10 -81°; C4 on C3 equatorial; C9 on C8 equatorial | 1.55 |
| 5 | C2-C3-C4-C5 85°; O7-C8-C9-C10 79°; C4 on C3 equatorial; C9 on C8 equatorial | 1.57 |